# Reaction energies, computed (gas phase, 298.15 K, from a machine-learned potential, ±0.7 kcal/mol)

reaction	type	heat of reaction (kcal/mol)
Cc1cc([N+](=O)[O-])c(-c2ccco2)[nH]1 + O → Cc1ccc(-c2ccco2)[nH]1 + O[N+](=O)[O-]	reverse of the nitration of the aromatic ring with nitric acid	31.3
ClCc1ccc(-c2ccco2)[nH]1 + Cl → Cc1ccc(-c2ccco2)[nH]1 + ClCl	reverse of the chlorination of a saturated carbon	27.5
Cc1[nH]c(-c2ccco2)cc1[N+](=O)[O-] + O → Cc1ccc(-c2ccco2)[nH]1 + O[N+](=O)[O-]	reverse of the nitration of the aromatic ring with nitric acid	32.0
Cc1ccc(-c2cc(Cl)co2)[nH]1 + Cl → Cc1ccc(-c2ccco2)[nH]1 + ClCl	reverse of the chlorination of the aromatic ring	26.2
Cc1ccc(-c2ccc(Cl)o2)[nH]1 + Cl → Cc1ccc(-c2ccco2)[nH]1 + ClCl	reverse of the chlorination of the aromatic ring	26.5
Cc1cc([N+](=O)[O-])c(Br)[nH]1 + O → Cc1ccc(Br)[nH]1 + O[N+](=O)[O-]	reverse of the nitration of the aromatic ring with nitric acid	28.3
Cc1[nH]c(Br)cc1[N+](=O)[O-] + O → Cc1ccc(Br)[nH]1 + O[N+](=O)[O-]	reverse of the nitration of the aromatic ring with nitric acid	30.9
Cc1cc(Cl)c(Br)[nH]1 + Cl → Cc1ccc(Br)[nH]1 + ClCl	reverse of the chlorination of the aromatic ring	26.8
Cc1ccc(Cl)[nH]1 + Br → Cc1ccc(Br)[nH]1 + Cl	reverse of the exchange of bromine for chlorine	-1.2
ClCc1ccc(Br)[nH]1 + Cl → Cc1ccc(Br)[nH]1 + ClCl	reverse of the chlorination of a saturated carbon	27.3
Cc1cc(Cl)c(C(C)(C)C)[nH]1 + Cl → Cc1ccc(C(C)(C)C)[nH]1 + ClCl	reverse of the chlorination of the aromatic ring	27.5
CC(C)(C)c1ccc(CCl)[nH]1 + Cl → Cc1ccc(C(C)(C)C)[nH]1 + ClCl	reverse of the chlorination of a saturated carbon	28.2
Cc1[nH]c(C(C)(C)C)cc1[N+](=O)[O-] + O → Cc1ccc(C(C)(C)C)[nH]1 + O[N+](=O)[O-]	reverse of the nitration of the aromatic ring with nitric acid	33.4
Cc1ccc(C(C)(C)CCl)[nH]1 + Cl → Cc1ccc(C(C)(C)C)[nH]1 + ClCl	reverse of the chlorination of a saturated carbon	29.4
CC(C)C + Cc1ccc(C)[nH]1 → Cc1ccc(C(C)(C)C)[nH]1 + C	reverse of the exchange of groups with methane	-4.3
CC + Cc1ccc(C(C)C)[nH]1 → Cc1ccc(C(C)(C)C)[nH]1 + C	reverse of the exchange of groups with methane	-5.2
Cc1cc([N+](=O)[O-])c(C(C)(C)C)[nH]1 + O → Cc1ccc(C(C)(C)C)[nH]1 + O[N+](=O)[O-]	reverse of the nitration of the aromatic ring with nitric acid	30.5
Cc1[nH]c(Cc2ccccc2)cc1Cl + Cl → Cc1ccc(Cc2ccccc2)[nH]1 + ClCl	reverse of the chlorination of the aromatic ring	28.5
Cc1ccc(Cc2ccc([N+](=O)[O-])cc2)[nH]1 + O → Cc1ccc(Cc2ccccc2)[nH]1 + O[N+](=O)[O-]	reverse of the nitration of the aromatic ring with nitric acid	31.0
Cc1ccc(Cc2cccc([N+](=O)[O-])c2)[nH]1 + O → Cc1ccc(Cc2ccccc2)[nH]1 + O[N+](=O)[O-]	reverse of the nitration of the aromatic ring with nitric acid	30.9
Cc1ccc(C)[nH]1 + Cc1ccccc1 → Cc1ccc(Cc2ccccc2)[nH]1 + C	reverse of the exchange of groups with methane	-3.3
Cc1ccc(C(Cl)c2ccccc2)[nH]1 + Cl → Cc1ccc(Cc2ccccc2)[nH]1 + ClCl	reverse of the chlorination of a saturated carbon	28.6
ClCc1ccc(Cc2ccccc2)[nH]1 + Cl → Cc1ccc(Cc2ccccc2)[nH]1 + ClCl	reverse of the chlorination of a saturated carbon	27.9
Cc1cc(Cl)c(Cc2ccccc2)[nH]1 + Cl → Cc1ccc(Cc2ccccc2)[nH]1 + ClCl	reverse of the chlorination of the aromatic ring	28.6
ClCc1ccc(Cl)[nH]1 + Cl → Cc1ccc(Cl)[nH]1 + ClCl	reverse of the chlorination of a saturated carbon	27.3
Cc1[nH]c(Cl)cc1[N+](=O)[O-] + O → Cc1ccc(Cl)[nH]1 + O[N+](=O)[O-]	reverse of the nitration of the aromatic ring with nitric acid	30.9
Cc1cc([N+](=O)[O-])c(Cl)[nH]1 + O → Cc1ccc(Cl)[nH]1 + O[N+](=O)[O-]	reverse of the nitration of the aromatic ring with nitric acid	28.1
Cc1cc(Cl)c(Cl)[nH]1 + Cl → Cc1ccc(Cl)[nH]1 + ClCl	reverse of the chlorination of the aromatic ring	26.6
FC(F)(F)c1ccc(-c2ccc(Cl)[nH]2)cc1 + Br → FC(F)(F)c1ccc(-c2ccc(Br)[nH]2)cc1 + Cl	reverse of the exchange of bromine for chlorine	-1.2
FC(F)(F)c1ccc(-c2ccc(Br)[nH]2)cc1Cl + Cl → FC(F)(F)c1ccc(-c2ccc(Br)[nH]2)cc1 + ClCl	reverse of the chlorination of the aromatic ring	26.1
O=[N+]([O-])c1cc(Br)[nH]c1-c1ccc(C(F)(F)F)cc1 + O → FC(F)(F)c1ccc(-c2ccc(Br)[nH]2)cc1 + O[N+](=O)[O-]	reverse of the nitration of the aromatic ring with nitric acid	26.8
FC(F)(F)c1ccc(-c2cc(Cl)c(Br)[nH]2)cc1 + Cl → FC(F)(F)c1ccc(-c2ccc(Br)[nH]2)cc1 + ClCl	reverse of the chlorination of the aromatic ring	26.3
O=[N+]([O-])c1cc(-c2ccc(C(F)(F)F)cc2)[nH]c1Br + O → FC(F)(F)c1ccc(-c2ccc(Br)[nH]2)cc1 + O[N+](=O)[O-]	reverse of the nitration of the aromatic ring with nitric acid	26.8
Cc1ccc(-c2ccc(Br)[nH]2)cc1 + FC(F)F → FC(F)(F)c1ccc(-c2ccc(Br)[nH]2)cc1 + C	reverse of the exchange of groups with methane	-5.3
Cc1ccc(Br)[nH]1 + FC(F)F → FC(F)(F)c1ccc(Br)[nH]1 + C	reverse of the exchange of groups with methane	-3.1
FC(F)(F)c1[nH]c(Br)cc1Cl + Cl → FC(F)(F)c1ccc(Br)[nH]1 + ClCl	reverse of the chlorination of the aromatic ring	25.3
O=[N+]([O-])c1cc(Br)[nH]c1C(F)(F)F + O → FC(F)(F)c1ccc(Br)[nH]1 + O[N+](=O)[O-]	reverse of the nitration of the aromatic ring with nitric acid	24.9
FC(F)(F)c1cc(Cl)c(Br)[nH]1 + Cl → FC(F)(F)c1ccc(Br)[nH]1 + ClCl	reverse of the chlorination of the aromatic ring	25.7
FC(F)(F)c1ccc(Cl)[nH]1 + Br → FC(F)(F)c1ccc(Br)[nH]1 + Cl	reverse of the exchange of bromine for chlorine	-1.1
O=[N+]([O-])c1cc(C(F)(F)F)[nH]c1Br + O → FC(F)(F)c1ccc(Br)[nH]1 + O[N+](=O)[O-]	reverse of the nitration of the aromatic ring with nitric acid	25.4
O=[N+]([O-])c1cc(Cl)[nH]c1C(F)(F)F + O → FC(F)(F)c1ccc(Cl)[nH]1 + O[N+](=O)[O-]	reverse of the nitration of the aromatic ring with nitric acid	24.8
O=[N+]([O-])c1cc(C(F)(F)F)[nH]c1Cl + O → FC(F)(F)c1ccc(Cl)[nH]1 + O[N+](=O)[O-]	reverse of the nitration of the aromatic ring with nitric acid	25.2
FC(F)(F)c1[nH]c(Cl)cc1Cl + Cl → FC(F)(F)c1ccc(Cl)[nH]1 + ClCl	reverse of the chlorination of the aromatic ring	25.3
Cc1ccc(Cl)[nH]1 + FC(F)F → FC(F)(F)c1ccc(Cl)[nH]1 + C	reverse of the exchange of groups with methane	-3.1
FC(F)(F)c1cc(Cl)c(Cl)[nH]1 + Cl → FC(F)(F)c1ccc(Cl)[nH]1 + ClCl	reverse of the chlorination of the aromatic ring	25.9